## Calculated bonds broken and formed (isolated molecules, 298.15 K, bond dissociation enthalpies in kJ/mol, from a machine-learned potential, ±2 kJ/mol)

C=COC(C=CN(C)C)C1CC1 + O (water) → C=COC(C=CO)C1CC1 + CNC (dimethylamine)
Broken: C-N in C=COC(C=CN(C)C)C1CC1 404, O-H in O (water) 496
Formed: C-O in C=COC(C=CO)C1CC1 469, N-H in CNC (dimethylamine) 393
ΔH = 900 - 862 = 38 kJ/mol